Electron affinities of radicals, calculated (gas phase, 298.15 K, ±0.02 eV)

radical,anion,electron affinity (eV)
CSCCCCC[N]C(C)=O,CSCCCCC[N-]C(C)=O,2.911
[CH2]C(=O)NCCCCCSC,[CH2-]C(=O)NCCCCCSC,1.833
c1cnn(CCCC2COC3CC[N]CC3C2)c1,c1cnn(CCCC2COC3CC[N-]CC3C2)c1,1.058
CCC1CCC[N]1,CCC1CCC[N-]1,0.826
COC(=O)c1cccc(C(=O)O[CH]C(C)=O)c1,COC(=O)c1cccc(C(=O)O[CH-]C(C)=O)c1,2.103
[CH2]C(=O)COC(=O)c1cccc(C(=O)OC)c1,[CH2-]C(=O)COC(=O)c1cccc(C(=O)OC)c1,2.273
[C]#CCN(CC#N)C(=O)O,[C-]#CCN(CC#N)C(=O)O,3.942
C#CCN([CH]C#N)C(=O)O,C#CCN([CH-]C#N)C(=O)O,1.751
C#CCN(CC#N)C([O])=O,C#CCN(CC#N)C(=O)[O-],4.091
COCN(C)C(=O)[CH]C1CC1,COCN(C)C(=O)[CH-]C1CC1,1.595